Vibrations, computed (isolated molecules, harmonic)

N[C@@](O)(Cc1ccc(F)cc1)c1cccs1, C12H12FNOS

Vibrational wavenumbers, cm⁻¹: 33, 44, 57, 75, 127, 180, 194, 262, 279, 330, 351, 353, 369, 380, 426, 430, 440, 478, 510, 536, 573, 579, 643, 649, 681, 714, 735, 763, 792, 835, 843, 851, 866, 869, 881, 894, 919, 961, 971, 983, 1035, 1051, 1078, 1094, 1110, 1117, 1151, 1178, 1219, 1234, 1260, 1266, 1312, 1320, 1337, 1367, 1376, 1399, 1448, 1480, 1486, 1552, 1581, 1641, 1659, 1664, 3049, 3111, 3178, 3180, 3215, 3215, 3216, 3230, 3252, 3500, 3588, 3770
Zero-point energy: 136.9 kcal/mol
Entropy at 298.15 K (vibrations below 60 cm^-1 counted as 60): 497.4 J/(mol K)
Rotational constants (GHz): 0.804, 0.329, 0.270

O=S(=O)(CC1CC1)NCF, C5H10FNO2S

Vibrational wavenumbers, cm⁻¹: 74, 83, 86, 126, 152, 251, 268, 311, 336, 384, 432, 472, 536, 571, 606, 748, 789, 817, 830, 851, 895, 954, 983, 1007, 1056, 1090, 1100, 1129, 1152, 1182, 1193, 1210, 1227, 1256, 1292, 1303, 1401, 1421, 1423, 1454, 1473, 1479, 1516, 1521, 3061, 3108, 3125, 3148, 3152, 3182, 3188, 3236, 3249, 3600
Zero-point energy: 100.8 kcal/mol
Entropy at 298.15 K (vibrations below 60 cm^-1 counted as 60): 421.6 J/(mol K)
Rotational constants (GHz): 1.467, 1.032, 0.738

O=C(O)c1cccc(C(=O)NCS)c1, C9H9NO3S

Vibrational wavenumbers, cm⁻¹: 32, 44, 63, 83, 107, 144, 184, 224, 270, 332, 333, 365, 416, 420, 436, 492, 509, 548, 602, 642, 676, 690, 696, 741, 756, 794, 821, 846, 899, 938, 976, 1017, 1019, 1045, 1072, 1096, 1122, 1167, 1182, 1214, 1271, 1312, 1323, 1342, 1351, 1396, 1458, 1464, 1516, 1547, 1639, 1652, 1734, 1803, 2706, 3104, 3172, 3198, 3212, 3212, 3219, 3636, 3779
Zero-point energy: 107.3 kcal/mol
Entropy at 298.15 K (vibrations below 60 cm^-1 counted as 60): 484.0 J/(mol K)
Rotational constants (GHz): 1.230, 0.282, 0.242

O[C@@H]([C@@H]1C[C@@H]2N[C@H]2NCN1)[C@]12CCCCN[C@@H]1SCCC2, C15H28N4OS

Vibrational wavenumbers, cm⁻¹: 34, 53, 74, 81, 106, 122, 139, 182, 206, 225, 227, 239, 265, 286, 305, 323, 328, 341, 349, 356, 374, 397, 419, 432, 474, 478, 490, 498, 524, 538, 550, 566, 582, 660, 679, 698, 720, 775, 798, 808, 817, 829, 832, 865, 866, 887, 902, 907, 918, 930, 959, 964, 972, 990, 1000, 1015, 1037, 1042, 1058, 1078, 1084, 1093, 1101, 1114, 1121, 1137, 1143, 1155, 1160, 1166, 1186, 1188, 1200, 1218, 1219, 1227, 1248, 1255, 1275, 1282, 1296, 1298, 1303, 1308, 1322, 1324, 1334, 1359, 1364, 1372, 1373, 1379, 1388, 1390, 1391, 1400, 1400, 1412, 1418, 1450, 1457, 1469, 1481, 1489, 1491, 1497, 1499, 1502, 1506, 1511, 1512, 1520, 1527, 2953, 2964, 2995, 3014, 3032, 3033, 3038, 3040, 3043, 3045, 3048, 3065, 3065, 3075, 3085, 3090, 3091, 3104, 3105, 3116, 3118, 3126, 3130, 3506, 3536, 3536, 3571, 3718
Zero-point energy: 276.1 kcal/mol
Entropy at 298.15 K (vibrations below 60 cm^-1 counted as 60): 582.8 J/(mol K)
Rotational constants (GHz): 0.475, 0.191, 0.165

O[C@@H]([C@@H]1C[C@H]2N[C@H]2NCN1)[C@]12CCCCN[C@H]1SCCC2, C15H28N4OS

Vibrational wavenumbers, cm⁻¹: 27, 43, 60, 91, 126, 146, 160, 164, 200, 222, 233, 255, 269, 285, 304, 315, 328, 336, 352, 355, 367, 384, 413, 436, 462, 478, 482, 508, 518, 552, 580, 632, 655, 680, 704, 746, 760, 782, 794, 809, 821, 826, 844, 861, 886, 889, 904, 913, 921, 951, 953, 963, 969, 982, 996, 1019, 1040, 1057, 1066, 1074, 1080, 1090, 1100, 1112, 1121, 1142, 1145, 1156, 1165, 1176, 1181, 1194, 1205, 1209, 1228, 1249, 1256, 1268, 1274, 1281, 1286, 1294, 1303, 1308, 1328, 1340, 1348, 1351, 1362, 1364, 1367, 1370, 1382, 1387, 1396, 1400, 1406, 1412, 1422, 1442, 1462, 1472, 1475, 1479, 1483, 1490, 1492, 1494, 1498, 1504, 1506, 1515, 1527, 2943, 2961, 2992, 2995, 3020, 3028, 3034, 3036, 3050, 3055, 3059, 3070, 3073, 3076, 3079, 3083, 3085, 3088, 3102, 3109, 3115, 3141, 3181, 3492, 3524, 3535, 3536, 3674
Zero-point energy: 276.5 kcal/mol
Entropy at 298.15 K (vibrations below 60 cm^-1 counted as 60): 578.5 J/(mol K)
Rotational constants (GHz): 0.509, 0.191, 0.158

CC(=O)CC[C@@H](Cl)C(=O)O, C6H9ClO3

Vibrational wavenumbers, cm⁻¹: 31, 39, 44, 90, 103, 178, 206, 237, 288, 327, 443, 458, 487, 568, 601, 640, 678, 756, 799, 821, 940, 942, 988, 1000, 1082, 1131, 1170, 1197, 1213, 1244, 1285, 1325, 1386, 1389, 1410, 1435, 1457, 1474, 1475, 1487, 1771, 1820, 3040, 3047, 3065, 3082, 3116, 3119, 3145, 3166, 3770
Zero-point energy: 92.9 kcal/mol
Entropy at 298.15 K (vibrations below 60 cm^-1 counted as 60): 446.6 J/(mol K)
Rotational constants (GHz): 1.897, 0.622, 0.565